**Geometry and vibrations of C[Si](C)(C)/C(O)=C\C(=O)CC1CCC1, C11H20O2Si, computed (gas phase, Å, at the energy minimum)**

Vibrational wavenumbers, cm⁻¹: 23, 30, 55, 68, 89, 109, 111, 132, 161, 169, 190, 210, 220, 222, 227, 228, 262, 329, 360, 385, 432, 462, 533, 573, 583, 631, 663, 687, 691, 716, 723, 756, 774, 792, 805, 856, 868, 871, 871, 893, 915, 937, 959, 966, 990, 1045, 1091, 1124, 1153, 1202, 1219, 1231, 1239, 1258, 1259, 1268, 1280, 1284, 1285, 1293, 1295, 1344, 1401, 1429, 1454, 1454, 1462, 1470, 1470, 1482, 1484, 1488, 1491, 1518, 1622, 1718, 3012, 3012, 3031, 3031, 3046, 3047, 3050, 3068, 3075, 3089, 3098, 3104, 3105, 3111, 3123, 3134, 3153, 3154, 3168, 3815
Zero-point energy: 7.858 eV
Entropy at 298.15 K (vibrations below 60 cm^-1 counted as 60): 566.9 J/(mol K)
Rotational constants (GHz): 1.284, 0.275, 0.252

34
C11H20O2Si
Si -0.845 -0.185 -2.537
C 1.587 0.753 4.048
C -0.402 0.420 0.646
H 0.753 0.420 4.668
H 0.560 -2.057 -3.260
C 1.254 0.583 2.549
H 0.763 1.092 -3.871
H 0.952 1.483 -2.155
H -0.385 2.173 -3.089
H 2.475 -1.154 1.762
C -1.784 0.403 0.179
C 0.062 -1.796 -2.324
C -1.991 -0.418 -4.018
H -0.639 -2.599 -2.090
H -2.579 0.474 -4.253
H 3.619 0.041 3.651
H -0.570 1.715 2.310
H -3.501 -0.004 -2.376
H 1.918 1.731 4.392
H 0.806 -1.741 -1.535
H 2.744 -1.083 4.705
C 2.639 -0.368 3.892
H -2.581 0.587 0.888
H 1.139 -1.575 2.853
C -2.080 0.165 -1.116
O -3.405 0.177 -1.438
H -1.380 -0.624 -4.899
H -2.672 -1.266 -3.908
C -0.184 0.708 2.114
O 0.542 0.218 -0.108
C 0.227 1.282 -2.939
C 1.893 -0.822 2.618
H -0.821 0.030 2.692
H 1.885 1.236 1.946